Bond dissociation enthalpy by substituent (calculated, isolated molecules, 298.15 K, ±0.5 kcal/mol)

substituent      molecule                   product                             bond dissociation enthalpy (kcal/mol)
acetamido        C#CN1CCC(NC(C)=O)CC1       C#CN1[CH]CC(NC(C)=O)CC1 + [H]       90.1
acetyl           C#CN1CCC(C(C)=O)CC1        C#CN1[CH]CC(C(C)=O)CC1 + [H]        93.1
formyl           C#CN1CCC(C=O)CC1           C#CN1[CH]CC(C=O)CC1 + [H]           93.3
isopropyl        C#CN1CCC(C(C)C)CC1         C#CN1[CH]CC(C(C)C)CC1 + [H]         93.4
amino            C#CN1CCC(N)CC1             C#CN1[CH]CC(N)CC1 + [H]             93.4
methylsulfonyl   C#CN1CCC(S(C)(=O)=O)CC1    C#CN1[CH]CC(S(C)(=O)=O)CC1 + [H]    93.4
ethynyl          C#CC1CCN(C#C)CC1           C#CC1C[CH]N(C#C)CC1 + [H]           93.4
tert-butyl       C#CN1CCC(C(C)(C)C)CC1      C#CN1[CH]CC(C(C)(C)C)CC1 + [H]      93.4
cyclopropyl      C#CN1CCC(C2CC2)CC1         C#CN1[CH]CC(C2CC2)CC1 + [H]         93.4
chloro           C#CN1CCC(Cl)CC1            C#CN1[CH]CC(Cl)CC1 + [H]            93.4
H                C#CN1CCCCC1                C#CN1[CH]CCCC1 + [H]                93.4
methoxy          C#CN1CCC(OC)CC1            C#CN1[CH]CC(OC)CC1 + [H]            93.4
bromo            C#CN1CCC(Br)CC1            C#CN1[CH]CC(Br)CC1 + [H]            93.4
phenyl           C#CN1CCC(c2ccccc2)CC1      C#CN1[CH]CC(c2ccccc2)CC1 + [H]      93.5
hydroxymethyl    C#CN1CCC(CO)CC1            C#CN1[CH]CC(CO)CC1 + [H]            93.5
methylthio       C#CN1CCC(SC)CC1            C#CN1[CH]CC(SC)CC1 + [H]            93.5
trifluoromethyl  C#CN1CCC(C(F)(F)F)CC1      C#CN1[CH]CC(C(F)(F)F)CC1 + [H]      93.6
acetoxy          C#CN1CCC(OC(C)=O)CC1       C#CN1[CH]CC(OC(C)=O)CC1 + [H]       93.7
fluoro           C#CN1CCC(F)CC1             C#CN1[CH]CC(F)CC1 + [H]             94.2
nitro            C#CN1CCC([N+](=O)[O-])CC1  C#CN1[CH]CC([N+](=O)[O-])CC1 + [H]  95.7

substituent             molecule                        product                                   bond dissociation enthalpy (kcal/mol)
bromo                   CC(Br)CC[N+](=O)[O-]            [CH2]C(Br)CC[N+](=O)[O-] + [H]            100.1
isopropyl               CC(C)C(C)CC[N+](=O)[O-]         [CH2]C(CC[N+](=O)[O-])C(C)C + [H]         100.9
aminomethyl             CC(CN)CC[N+](=O)[O-]            [CH2]C(CN)CC[N+](=O)[O-] + [H]            101.4
acetyl                  CC(=O)C(C)CC[N+](=O)[O-]        [CH2]C(CC[N+](=O)[O-])C(C)=O + [H]        101.5
methylsulfonyl          CC(CC[N+](=O)[O-])S(C)(=O)=O    [CH2]C(CC[N+](=O)[O-])S(C)(=O)=O + [H]    101.6
phenyl                  CC(CC[N+](=O)[O-])c1ccccc1      [CH2]C(CC[N+](=O)[O-])c1ccccc1 + [H]      101.7
formyl                  CC(C=O)CC[N+](=O)[O-]           [CH2]C(C=O)CC[N+](=O)[O-] + [H]           101.9
cyclopropyl             CC(CC[N+](=O)[O-])C1CC1         [CH2]C(CC[N+](=O)[O-])C1CC1 + [H]         102.0
benzyl                  CC(CC[N+](=O)[O-])Cc1ccccc1     [CH2]C(CC[N+](=O)[O-])Cc1ccccc1 + [H]     102.1
dimethylamino           CC(CC[N+](=O)[O-])N(C)C         [CH2]C(CC[N+](=O)[O-])N(C)C + [H]         102.2
hydroxymethyl           CC(CO)CC[N+](=O)[O-]            [CH2]C(CO)CC[N+](=O)[O-] + [H]            102.2
hydroperoxy             CC(CC[N+](=O)[O-])OO            [CH2]C(CC[N+](=O)[O-])OO + [H]            102.4
hydroxy                 CC(O)CC[N+](=O)[O-]             [CH2]C(O)CC[N+](=O)[O-] + [H]             102.5
carboxy                 CC(CC[N+](=O)[O-])C(=O)O        [CH2]C(CC[N+](=O)[O-])C(=O)O + [H]        102.5
amino                   CC(N)CC[N+](=O)[O-]             [CH2]C(N)CC[N+](=O)[O-] + [H]             102.6
carbamoyl               CC(CC[N+](=O)[O-])C(N)=O        [CH2]C(CC[N+](=O)[O-])C(N)=O + [H]        102.7
ethynyl                 C#CC(C)CC[N+](=O)[O-]           C#CC([CH2])CC[N+](=O)[O-] + [H]           103.0
methylsulfonyloxy       CC(CC[N+](=O)[O-])OS(C)(=O)=O   [CH2]C(CC[N+](=O)[O-])OS(C)(=O)=O + [H]   103.5
sulfooxy                CC(CC[N+](=O)[O-])OS(=O)(=O)O   [CH2]C(CC[N+](=O)[O-])OS(=O)(=O)O + [H]   103.6
dimethoxyphosphoryloxy  COP(=O)(OC)OC(C)CC[N+](=O)[O-]  [CH2]C(CC[N+](=O)[O-])OP(=O)(OC)OC + [H]  103.7